Geometry and vibrations, calculated (isolated molecules, Å, at the energy minimum)

**C1=C[C@H](c2ccco2)[C@H](c2ccncc2)CC1, C15H15NO**

Vibrational wavenumbers, cm⁻¹: 29, 43, 67, 85, 111, 131, 204, 232, 259, 275, 338, 368, 384, 433, 477, 545, 570, 611, 613, 648, 677, 712, 735, 751, 760, 778, 823, 824, 863, 879, 881, 882, 900, 916, 957, 977, 987, 995, 998, 1002, 1010, 1030, 1056, 1077, 1092, 1096, 1107, 1116, 1164, 1173, 1203, 1212, 1240, 1243, 1253, 1260, 1275, 1304, 1321, 1332, 1358, 1367, 1378, 1409, 1422, 1434, 1448, 1484, 1500, 1532, 1543, 1608, 1629, 1648, 1703, 3016, 3017, 3037, 3039, 3066, 3090, 3155, 3165, 3168, 3176, 3183, 3200, 3256, 3267, 3292
Zero-point energy: 699 kJ/mol
Entropy at 298.15 K (vibrations below 60 cm^-1 counted as 60): 488.6 J/(mol K)
Rotational constants (GHz): 0.679, 0.448, 0.324

32
C1=C[C@H](c2ccco2)[C@H](c2ccncc2)CC1 C15H15NO
C -1.440 1.902 2.189
C -0.186 1.984 1.741
C 0.489 0.900 0.944
C 0.689 1.337 -0.469
C -0.033 2.113 -1.319
C 0.664 2.101 -2.570
C 1.757 1.324 -2.380
O 1.794 0.854 -1.106
C -0.304 -0.429 1.061
C 0.279 -1.497 0.175
C -0.138 -1.697 -1.139
C 0.482 -2.675 -1.906
N 1.471 -3.457 -1.466
C 1.867 -3.261 -0.206
C 1.309 -2.310 0.638
C -1.788 -0.167 0.826
C -2.341 0.731 1.926
H -1.839 2.718 2.779
H 0.402 2.870 1.945
H 1.486 0.727 1.359
H -0.941 2.636 -1.074
H 0.393 2.607 -3.480
H 2.572 1.027 -3.014
H -0.183 -0.761 2.097
H -0.924 -1.097 -1.575
H 0.170 -2.838 -2.930
H 2.668 -3.898 0.146
H 1.679 -2.204 1.650
H -2.334 -1.110 0.791
H -1.921 0.322 -0.142
H -3.337 1.089 1.659
H -2.463 0.157 2.849

**C1=C[C@H](c2cccs2)[C@H]([C@H]2CO2)CC1, C12H14OS**

Vibrational wavenumbers, cm⁻¹: 30, 55, 85, 91, 128, 175, 200, 268, 276, 313, 391, 421, 453, 488, 524, 565, 598, 654, 660, 709, 739, 745, 775, 837, 848, 853, 873, 882, 913, 917, 953, 969, 994, 1000, 1046, 1066, 1075, 1096, 1098, 1119, 1149, 1158, 1166, 1184, 1212, 1223, 1240, 1265, 1289, 1291, 1315, 1329, 1346, 1377, 1392, 1399, 1427, 1463, 1478, 1483, 1502, 1534, 1570, 1701, 3015, 3019, 3026, 3039, 3069, 3091, 3106, 3130, 3152, 3173, 3201, 3202, 3222, 3253
Zero-point energy: 611 kJ/mol
Entropy at 298.15 K (vibrations below 60 cm^-1 counted as 60): 465.6 J/(mol K)
Rotational constants (GHz): 0.798, 0.575, 0.401

28
C1=C[C@H](c2cccs2)[C@H]([C@H]2CO2)CC1 C12H14OS
C 0.356 2.399 -1.482
C 0.613 2.076 -0.213
C 0.054 0.859 0.476
C 1.144 -0.116 0.835
C 1.290 -0.799 2.013
C 2.407 -1.678 2.019
C 3.097 -1.645 0.842
S 2.398 -0.544 -0.267
C -1.095 0.243 -0.351
C -1.499 -1.111 0.157
C -2.518 -1.273 1.191
O -2.827 -1.521 -0.185
C -0.746 0.182 -1.835
C -0.511 1.580 -2.391
H 0.793 3.303 -1.889
H 1.273 2.702 0.378
H -0.371 1.176 1.434
H 0.612 -0.672 2.845
H 2.688 -2.298 2.857
H 3.982 -2.195 0.573
H -1.962 0.901 -0.235
H -0.761 -1.900 0.050
H -2.989 -0.391 1.608
H -2.510 -2.152 1.822
H -1.552 -0.317 -2.373
H 0.155 -0.424 -1.967
H -0.052 1.523 -3.379
H -1.469 2.091 -2.531

**C1=C[C@H](c2cccs2)[C@H]([C@@H]2CO2)CC1, C12H14OS**

Vibrational wavenumbers, cm⁻¹: 33, 62, 86, 98, 131, 175, 198, 266, 283, 314, 377, 422, 476, 490, 522, 561, 592, 653, 664, 709, 737, 744, 775, 841, 850, 852, 876, 889, 906, 918, 962, 964, 991, 1003, 1048, 1068, 1074, 1097, 1098, 1116, 1149, 1159, 1167, 1186, 1211, 1224, 1242, 1268, 1287, 1295, 1314, 1330, 1345, 1378, 1392, 1400, 1427, 1463, 1476, 1484, 1502, 1534, 1569, 1702, 3016, 3019, 3035, 3042, 3065, 3081, 3109, 3130, 3153, 3174, 3203, 3206, 3222, 3253
Zero-point energy: 611 kJ/mol
Entropy at 298.15 K (vibrations below 60 cm^-1 counted as 60): 464.0 J/(mol K)
Rotational constants (GHz): 0.790, 0.606, 0.405

28
C1=C[C@H](c2cccs2)[C@H]([C@@H]2CO2)CC1 C12H14OS
C 2.637 0.636 -0.757
C 2.082 -0.553 -0.511
C 0.759 -0.730 0.182
C -0.290 -1.258 -0.762
C -1.316 -2.115 -0.464
C -2.168 -2.374 -1.572
C -1.771 -1.711 -2.698
S -0.364 -0.778 -2.416
C 0.346 0.575 0.898
C -1.059 0.498 1.419
C -1.399 0.941 2.768
O -1.283 -0.454 2.465
C 0.538 1.784 -0.009
C 2.007 1.945 -0.380
H 3.600 0.672 -1.252
H 2.586 -1.456 -0.833
H 0.870 -1.494 0.955
H -1.457 -2.526 0.525
H -3.029 -3.024 -1.535
H -2.221 -1.732 -3.676
H 1.013 0.677 1.761
H -1.844 0.508 0.669
H -2.405 1.273 2.989
H -0.617 1.333 3.406
H -0.059 1.650 -0.915
H 0.171 2.685 0.486
H 2.559 2.377 0.461
H 2.115 2.652 -1.205

**C1=C[C@H](c2cccs2)[C@@H]([C@H]2CO2)CC1, C12H14OS**

Vibrational wavenumbers, cm⁻¹: 34, 56, 70, 89, 147, 166, 212, 264, 279, 302, 384, 418, 440, 510, 543, 575, 597, 625, 685, 708, 759, 760, 824, 833, 851, 859, 867, 881, 904, 916, 938, 965, 983, 999, 1036, 1057, 1076, 1093, 1095, 1122, 1140, 1155, 1162, 1163, 1181, 1230, 1255, 1262, 1291, 1294, 1323, 1348, 1356, 1377, 1389, 1394, 1431, 1465, 1482, 1486, 1499, 1534, 1574, 1702, 3016, 3027, 3039, 3052, 3064, 3087, 3108, 3134, 3152, 3174, 3203, 3210, 3223, 3253
Zero-point energy: 611 kJ/mol
Entropy at 298.15 K (vibrations below 60 cm^-1 counted as 60): 466.5 J/(mol K)
Rotational constants (GHz): 0.988, 0.464, 0.363

28
C1=C[C@H](c2cccs2)[C@@H]([C@H]2CO2)CC1 C12H14OS
C -2.232 -0.565 0.379
C -1.452 0.263 1.077
C 0.031 0.397 0.858
C 0.349 1.709 0.191
C -0.450 2.484 -0.604
C 0.213 3.640 -1.105
C 1.506 3.723 -0.681
S 1.921 2.403 0.329
C 0.586 -0.800 0.060
C 0.719 -1.998 0.960
C 1.844 -2.921 0.825
O 1.814 -1.955 1.881
C -0.307 -1.093 -1.143
C -1.727 -1.457 -0.716
H -3.289 -0.614 0.613
H -1.889 0.892 1.843
H 0.525 0.392 1.835
H -1.479 2.232 -0.815
H -0.251 4.374 -1.746
H 2.232 4.488 -0.899
H 1.591 -0.545 -0.283
H -0.196 -2.377 1.403
H 1.742 -3.950 1.146
H 2.586 -2.731 0.059
H -0.336 -0.200 -1.770
H 0.125 -1.895 -1.744
H -1.773 -2.498 -0.380
H -2.400 -1.397 -1.574

**C1=C[C@H](c2cccs2)[C@@H]([C@@H]2CO2)CC1, C12H14OS**

Vibrational wavenumbers, cm⁻¹: 34, 56, 61, 105, 124, 168, 197, 265, 298, 316, 364, 394, 465, 486, 538, 548, 609, 628, 661, 708, 729, 742, 773, 838, 841, 865, 873, 886, 912, 926, 944, 968, 988, 1008, 1053, 1063, 1090, 1097, 1101, 1124, 1147, 1162, 1177, 1182, 1212, 1223, 1231, 1251, 1279, 1292, 1307, 1314, 1365, 1377, 1386, 1397, 1425, 1462, 1484, 1484, 1499, 1535, 1578, 1699, 2991, 3016, 3021, 3031, 3067, 3090, 3102, 3112, 3153, 3174, 3203, 3207, 3222, 3254
Zero-point energy: 610 kJ/mol
Entropy at 298.15 K (vibrations below 60 cm^-1 counted as 60): 468.2 J/(mol K)
Rotational constants (GHz): 0.879, 0.536, 0.389

28
C1=C[C@H](c2cccs2)[C@@H]([C@@H]2CO2)CC1 C12H14OS
C -2.067 2.031 0.205
C -1.966 0.774 -0.231
C -0.654 0.099 -0.551
C -0.635 -1.327 -0.081
C -0.341 -2.450 -0.804
C -0.360 -3.640 -0.024
C -0.669 -3.398 1.282
S -0.946 -1.730 1.566
C 0.527 0.901 0.020
C 1.832 0.387 -0.513
C 2.611 -0.625 0.191
O 2.998 0.755 0.227
C 0.355 2.383 -0.294
C -0.888 2.940 0.388
H -3.048 2.427 0.438
H -2.859 0.175 -0.362
H -0.542 0.056 -1.642
H -0.115 -2.419 -1.860
H -0.159 -4.626 -0.414
H -0.764 -4.106 2.088
H 0.539 0.772 1.107
H 1.959 0.467 -1.591
H 2.230 -1.017 1.126
H 3.280 -1.271 -0.362
H 1.245 2.928 0.019
H 0.261 2.504 -1.378
H -1.127 3.929 -0.009
H -0.698 3.081 1.456

**C1=C[C@H](c2cccs2)[C@H](Oc2ccccc2)CC1, C16H16OS**

Vibrational wavenumbers, cm⁻¹: 17, 43, 53, 84, 91, 107, 164, 207, 233, 254, 289, 318, 347, 414, 420, 461, 504, 514, 532, 561, 588, 597, 622, 656, 679, 704, 708, 740, 745, 766, 776, 833, 837, 848, 862, 882, 901, 907, 917, 972, 978, 990, 996, 999, 1015, 1043, 1046, 1069, 1076, 1095, 1098, 1108, 1133, 1157, 1170, 1191, 1215, 1228, 1247, 1262, 1276, 1311, 1326, 1335, 1343, 1358, 1364, 1378, 1401, 1419, 1426, 1476, 1485, 1490, 1507, 1531, 1572, 1635, 1650, 1701, 3006, 3019, 3048, 3055, 3073, 3108, 3156, 3177, 3182, 3189, 3202, 3204, 3210, 3214, 3222, 3252
Zero-point energy: 733 kJ/mol
Entropy at 298.15 K (vibrations below 60 cm^-1 counted as 60): 517.1 J/(mol K)
Rotational constants (GHz): 0.579, 0.315, 0.237

34
C1=C[C@H](c2cccs2)[C@H](Oc2ccccc2)CC1 C16H16OS
C 1.483 1.719 2.790
C 0.641 2.049 1.808
C 0.194 1.098 0.729
C -1.258 0.730 0.869
C -2.156 0.515 -0.141
C -3.448 0.155 0.327
C -3.511 0.108 1.691
S -2.007 0.506 2.404
C 1.136 -0.123 0.692
O 0.609 -1.189 -0.084
C 0.506 -1.043 -1.433
C 1.123 -0.041 -2.177
C 0.949 -0.007 -3.560
C 0.171 -0.957 -4.205
C -0.437 -1.961 -3.452
C -0.273 -2.006 -2.078
C 1.377 -0.679 2.079
C 2.089 0.355 2.942
H 1.755 2.471 3.521
H 0.225 3.048 1.770
H 0.271 1.615 -0.231
H -1.891 0.605 -1.185
H -4.289 -0.052 -0.316
H -4.360 -0.123 2.310
H 2.095 0.202 0.275
H 1.737 0.710 -1.703
H 1.430 0.775 -4.130
H 0.038 -0.920 -5.276
H -1.046 -2.710 -3.939
H -0.744 -2.770 -1.477
H 1.966 -1.592 1.996
H 0.416 -0.947 2.521
H 2.058 0.054 3.990
H 3.149 0.403 2.673